**Conformers, computed (gas phase, atoms numbered as in the SMILES, hydrogens last, from a machine-learned potential, ±0.1 kcal/mol)**

**C/N=C/C(=O)OC**

conformer,shape,relative energy (kcal/mol)
1,N2-C3-C4-O5 -180°; C3-C4-O6-C7 180°,0.00
2,N2-C3-C4-O5 -2°; C3-C4-O6-C7 -180°,0.83
3,N2-C3-C4-O5 145°; C3-C4-O6-C7 -11°,6.87

14
C/N=C/C(=O)OC conformer 1, 0.00 kcal/mol
C 1.71 -0.85 -2.10
N 0.75 -0.21 -1.22
C 0.64 -0.70 -0.05
C -0.31 -0.14 0.95
O -0.41 -0.61 2.06
O -1.02 0.90 0.51
C -1.93 1.44 1.47
H 1.18 -1.20 -2.99
H 2.43 -0.11 -2.42
H 2.23 -1.70 -1.64
H 1.21 -1.55 0.31
H -2.65 0.68 1.77
H -1.39 1.78 2.35
H -2.42 2.26 0.98

14
C/N=C/C(=O)OC conformer 2, 0.83 kcal/mol
C -2.75 0.60 1.01
N -1.55 0.88 0.25
C -0.63 0.01 0.29
C 0.64 0.23 -0.46
O 0.90 1.16 -1.16
O 1.47 -0.81 -0.24
C 2.73 -0.71 -0.91
H -2.89 1.40 1.73
H -3.60 0.62 0.33
H -2.73 -0.36 1.53
H -0.70 -0.92 0.86
H 2.58 -0.67 -1.99
H 3.28 -1.60 -0.63
H 3.26 0.18 -0.59

14
C/N=C/C(=O)OC conformer 3, 6.87 kcal/mol
C -1.35 -0.67 -1.70
N -0.52 -0.50 -0.52
C 0.63 -0.00 -0.71
C 1.68 0.08 0.36
O 2.83 -0.05 0.04
O 1.35 0.26 1.65
C 0.02 0.62 2.04
H -0.89 -0.30 -2.61
H -2.30 -0.16 -1.53
H -1.58 -1.73 -1.81
H 1.01 0.29 -1.70
H -0.37 1.42 1.42
H -0.64 -0.23 2.00
H 0.13 0.98 3.06

**C/N=C\C(F)F**

conformer,shape,relative energy (kcal/mol)
1,N2-C3-C4-F5 -66°,0.00
2,N2-C3-C4-F5 122°,1.03

11
C/N=C\C(F)F conformer 1, 0.00 kcal/mol
C 1.22 0.05 1.00
N 0.10 -0.88 0.94
C -0.77 -0.75 0.04
C -0.79 0.28 -1.06
F -0.95 1.53 -0.54
F -1.85 0.04 -1.87
H 1.36 0.67 0.11
H 1.05 0.72 1.85
H 2.12 -0.51 1.20
H -1.61 -1.45 0.02
H 0.11 0.29 -1.68

11
C/N=C\C(F)F conformer 2, 1.03 kcal/mol
C 0.05 1.60 -0.08
N 0.82 0.59 -0.81
C 0.61 -0.64 -0.58
C -0.37 -1.23 0.38
F -1.21 -2.05 -0.30
F 0.30 -2.01 1.27
H 0.21 1.53 1.00
H -1.02 1.51 -0.28
H 0.37 2.58 -0.41
H 1.19 -1.37 -1.14
H -0.97 -0.52 0.94